**Computed conformers (isolated molecules, atoms numbered as in the SMILES, hydrogens last, ±0.1 kcal/mol)**

**C=C(C)[C@@H]1CN1**

| conformer | shape | ΔE (kcal/mol) |
| --- | --- | --- |
| 1 | C1-C2-C4-C5 79° | 0.00 |
| 2 | C1-C2-C4-C5 -27° | 1.03 |

**CC(=O)[C@@H]1CN1**

| conformer | shape | ΔE (kcal/mol) |
| --- | --- | --- |
| 1 | C1-C2-C4-C5 -130°; hydrogen bond N6-H···O3 2.27 Å | 0.00 |
| 2 | C1-C2-C4-C5 52° | 2.32 |
| 3 | C1-C2-C4-C5 35° | 2.41 |

**CC(=O)N[C@@H]1CN1**

| conformer | shape | ΔE (kcal/mol) |
| --- | --- | --- |
| 1 | C1-C2-N4-C5 179°; C2-N4-C5-C6 -104° | 0.00 |
| 2 | C1-C2-N4-C5 178°; C2-N4-C5-C6 38°; hydrogen bond N7-H···O3 2.24 Å | 1.77 |
| 3 | C1-C2-N4-C5 -6°; C2-N4-C5-C6 154° | 1.93 |
| 4 | C1-C2-N4-C5 -6°; C2-N4-C5-C6 -84° | 2.02 |
| 5 | C1-C2-N4-C5 -176°; C2-N4-C5-C6 -62° | 2.28 |

**CC(=O)O[C@@H]1CN1**

| conformer | shape | ΔE (kcal/mol) |
| --- | --- | --- |
| 1 | C1-C2-O4-C5 179°; C2-O4-C5-C6 -98° | 0.00 |
| 2 | C1-C2-O4-C5 -180°; C2-O4-C5-C6 -98° | 0.31 |
| 3 | C1-C2-O4-C5 1°; C2-O4-C5-C6 143° | 4.38 |
| 4 | C1-C2-O4-C5 -4°; C2-O4-C5-C6 -89° | 5.73 |
| 5 | C1-C2-O4-C5 -2°; C2-O4-C5-C6 -84° | 6.53 |

**CC(C)[C@@H]1CN1**

| conformer | shape | ΔE (kcal/mol) |
| --- | --- | --- |
| 1 | C1-C2-C4-C5 -86° | 0.00 |
| 2 | C1-C2-C4-C5 -89° | 0.74 |
| 3 | C1-C2-C4-C5 38° | 2.15 |
| 4 | C1-C2-C4-C5 146° | 2.15 |

**CP(C)[C@@H]1CN1**

| conformer | shape | ΔE (kcal/mol) |
| --- | --- | --- |
| 1 | C1-P2-C4-C5 -99° | 0.00 |
| 2 | C1-P2-C4-C5 33° | 0.81 |
| 3 | C1-P2-C4-C5 -106° | 1.27 |